## Reaction thermochemistry (calculated, gas phase, 298.15 K, ±0.3 to 0.6 kcal/mol)

reaction	heat of reaction (kcal/mol)
N=CCCO + chlorine (ClCl) = N=CCC(O)Cl + hydrogen chloride (Cl)	-33.6
N=CCCO + chlorine (ClCl) = N=CC(Cl)CO + hydrogen chloride (Cl)	-28.8
N=CCCl + hydrogen ([H][H]) = NCCCl	-24.9
N=CCCl + water (O) = N=CCO + hydrogen chloride (Cl)	2.5
N=CCN + chlorine (ClCl) = N=CC(N)Cl + hydrogen chloride (Cl)	-32.8
N=CCN + methane (C) = C=N + ethylamine (CCN)	8.9
N=CCl + hydrogen ([H][H]) = NCCl	-24.8
N=CF + hydrogen ([H][H]) = NCF	-23.8
N=CO + hydrogen ([H][H]) = NCO	-13.4
N=C[N+](=O)[O-] + 3 hydrogen ([H][H]) = N=CN + 2 water (O)	-118.2
N=C[N+](=O)[O-] + hydrogen ([H][H]) = NC[N+](=O)[O-]	-27.2
N=Cc1ccc(F)cc1 + hydrogen ([H][H]) = NCc1ccc(F)cc1	-19.4
N=Cc1ccc(F)cc1 + chlorine (ClCl) = N=Cc1ccc(F)c(Cl)c1 + hydrogen chloride (Cl)	-26.4
C#CC=NC + methane (C) = acetylene (C#C) + CC=NC	3.8
C#CC=NC + hydrogen ([H][H]) = C=CC=NC	-45.6
C#CC=NCCC#N + water (O) = C#CC=NCCC(N)=O	-18.9
C#CC=NCCC#N + chlorine (ClCl) = C#CC=NC(Cl)CC#N + hydrogen chloride (Cl)	-30.2
C#CC=NCCO + hydrogen ([H][H]) = C=CC=NCCO	-45.5
C#CC=NCCO = C#CC=NC=C + water (O)	6.6
C#CC=NCF + methane (C) = propyne (C#CC) + C=NCF	4.1
C#CC=NCF + hydrogen ([H][H]) = C=CC=NCF	-46.0